Isomers, calculated (isolated molecules, 298.15 K)

**C9H13NO3 (±0.01 eV)**

isomer: enthalpy above the lowest of these (eV)
C#CCC/C(=N/COC(C)=O)OC: 0.175
C#CCC/C(=N\COC(C)=O)OC: 0.000

**C11H20N2 (±0.01 eV)**

C1C[C@H]2CN[C@H]3CC[C@H]3C[C@H]2CN1: 0.002
C1C[C@H]2CN[C@H]3CC[C@H]3C[C@@H]2CN1: 0.024
C1C[C@H]2CN[C@H]3CC[C@@H]3C[C@@H]2CN1: 0.000
C1C[C@H]2CN[C@H]3CC[C@@H]3C[C@H]2CN1: 0.198

**C8H9N3O2 (±0.02 eV)**

c1nocc1CCCc1cnno1: 4.422
O=C(c1ncccn1)[C@H]1CNOC1: 3.510
CC(=O)Nc1ncc(C(C)=O)cn1: 0.583
CC(=O)Nc1cnc(C(C)=O)nc1: 1.016
CC(=O)Nc1ccc(C(N)=O)nc1: 0.000

**C10H18F3N5OS (±0.013 eV)**

CS[C@]1(/N=N/C2CNNC2)CCNC[C@@H]1OC(F)(F)F: 0.000
CS[C@]1(/N=N/C2CNNC2)CCNC[C@H]1OC(F)(F)F: 0.007